Bond dissociation enthalpies of N#CCC(=O)CCN (calculated, gas phase, 298.15 K, machine-learned potential, ±1.9 kJ/mol)

bond: radicals formed, bond dissociation enthalpy (kJ/mol)
C-C: [C]#N + [CH2]C(=O)CCN, 472
N-H: N#CCC(=O)CC[NH] + [H], 422
C-H: N#CCC(=O)[CH]CN + [H], 390
C-H: N#CCC(=O)C[CH]N + [H], 380
C-H: N#C[CH]C(=O)CCN + [H], 380
C-C: N#CC[C]=O + [CH2]CN, 369
C-N: [CH2]CC(=O)CC#N + [NH2], 363
C-C: [CH2]C(=O)CC#N + [CH2]N, 325
C-C: [CH2]C#N + NCC[C]=O, 316